Relaxed molecules: calculated positions (Å); atoms in the order of the SMILES, hydrogens last

19
C5H11NO2
C -0.941 2.276 0.515
N 0.051 1.220 0.449
C 0.802 1.024 1.666
C -0.319 0.090 -0.247
C 0.080 -1.175 -0.023
C -0.328 -2.279 -0.937
O 0.735 -2.727 -1.784
O 0.984 -1.671 -2.737
H -0.457 3.214 0.783
H -1.406 2.396 -0.460
H -1.725 2.066 1.252
H 0.228 0.470 2.420
H 1.715 0.469 1.454
H 1.074 1.993 2.076
H -0.987 0.289 -1.078
H 0.736 -1.422 0.801
H -1.173 -1.986 -1.562
H -0.587 -3.183 -0.385
H 1.516 -1.063 -2.206

Bonds of each atom but hydrogen, with their lengths:
C1: N2 1.450, H9 1.089, H10 1.087, H11 1.096
N2: C1 1.450, C3 1.443, C4 1.378
C3: N2 1.443, H12 1.098, H13 1.089, H14 1.087
C4: N2 1.378, C5 1.345, H15 1.085
C5: C4 1.345, C6 1.490, H16 1.082
C6: C5 1.490, O7 1.431, H17 1.091, H18 1.090
O7: C6 1.431, O8 1.444
O8: O7 1.444, H19 0.967

Double bond: C4=C5

C4=C5 E: N2 and C6 on opposite sides

SMILES: CN(C)/C=C/COO

---

19
C6H6F3NO3
O -1.900 -2.936 3.575
C -1.131 -2.121 3.153
O 0.150 -2.067 3.536
C -1.545 -1.043 2.161
N -0.382 -0.390 1.593
C -0.418 -0.083 0.357
C 0.700 0.573 -0.290
C 0.629 0.896 -1.580
O 1.688 1.525 -2.187
C 1.520 1.822 -3.498
F 0.469 2.616 -3.695
F 1.330 0.728 -4.233
F 2.606 2.434 -3.913
H 0.560 -1.341 3.036
H -2.118 -0.310 2.732
H -2.209 -1.491 1.421
H -1.297 -0.298 -0.259
H 1.580 0.798 0.295
H -0.230 0.693 -2.204

Bonds of each atom but hydrogen, with their lengths:
O1: C2 1.197
C2: O1 1.197, O3 1.338, C4 1.522
O3: C2 1.338, H14 0.972
C4: C2 1.522, N5 1.450, H15 1.092, H16 1.091
N5: C4 1.450, C6 1.274
C6: N5 1.274, C7 1.449, H17 1.095
C7: C6 1.449, C8 1.332, H18 1.080
C8: C7 1.332, O9 1.373, H19 1.081
O9: C8 1.373, C10 1.355
C10: O9 1.355, F11 1.332, F12 1.332, F13 1.314
F11: C10 1.332
F12: C10 1.332
F13: C10 1.314

Double bonds: O1=C2, N5=C6, C7=C8

N5=C6 E: C4 and C7 on opposite sides
C7=C8 E: C6 and O9 on opposite sides

SMILES: O=C(O)C/N=C/C=C/OC(F)(F)F

---

24
C7H13NO2Si
C -2.432 -0.741 -0.742
C -1.316 0.086 -0.147
C -1.424 0.271 1.356
Si -2.907 1.280 1.910
O -0.093 -0.637 -0.463
C 1.033 0.081 -0.473
O 1.095 1.267 -0.263
C 2.222 -0.793 -0.784
C 3.495 0.039 -0.891
C 4.651 -0.807 -1.178
N 5.550 -1.498 -1.406
H -3.388 -0.238 -0.607
H -2.269 -0.890 -1.807
H -2.484 -1.714 -0.256
H -1.248 1.057 -0.637
H -0.533 0.789 1.714
H -1.452 -0.709 1.840
H -2.978 2.527 1.122
H -2.765 1.610 3.340
H -4.166 0.533 1.716
H 2.310 -1.541 0.004
H 2.027 -1.337 -1.706
H 3.398 0.784 -1.679
H 3.673 0.583 0.036

Bonds of each atom but hydrogen, with their lengths:
C1: C2 1.511, H12 1.089, H13 1.088, H14 1.089
C2: C1 1.511, C3 1.518, O5 1.455, H15 1.090
C3: C2 1.518, Si4 1.877, H16 1.091, H17 1.093
Si4: C3 1.877, H18 1.477, H19 1.474, H20 1.477
O5: C2 1.455, C6 1.335
C6: O5 1.335, O7 1.206, C8 1.508
O7: C6 1.206
C8: C6 1.508, C9 1.525, H21 1.090, H22 1.088
C9: C8 1.525, C10 1.461, H23 1.089, H24 1.089
C10: C9 1.461, N11 1.157
N11: C10 1.157

Double bond: C6=O7
Triple bond: C10#N11

C2 [C@@H]: H15, C3, O5 clockwise seen from C1

SMILES: C[C@@H](C[SiH3])OC(=O)CCC#N

---

16
C5H5F3O2S
C 1.589 0.419 1.432
S 1.385 -0.855 0.229
O 1.877 -2.080 0.788
O 1.881 -0.370 -1.027
C -0.377 -1.026 0.061
C -0.899 -1.173 -1.341
C -1.138 -0.047 -0.761
C -1.727 1.309 -0.774
F -2.685 1.418 0.149
F -2.258 1.596 -1.956
F -0.800 2.230 -0.498
H 1.159 1.341 1.052
H 1.118 0.107 2.361
H 2.662 0.527 1.573
H -0.825 -1.557 0.894
H -0.966 -1.838 -2.179

Bonds of each atom but hydrogen, with their lengths:
C1: S2 1.764, H12 1.086, H13 1.087, H14 1.088
S2: C1 1.764, O3 1.434, O4 1.435, C5 1.778
O3: S2 1.434
O4: S2 1.435
C5: S2 1.778, C6 1.503, C7 1.488, H15 1.085
C6: C5 1.503, C7 1.289, H16 1.072
C7: C5 1.488, C6 1.289, C8 1.478
C8: C7 1.478, F9 1.335, F10 1.327, F11 1.336
F9: C8 1.335
F10: C8 1.327
F11: C8 1.336

Double bonds: S2=O3, S2=O4, C6=C7

SMILES: CS(=O)(=O)[C@@H]1C=C1C(F)(F)F

---

21
C7H12OS
C -2.769 -0.074 1.127
S -1.994 -0.755 -0.345
O -2.658 -0.097 -1.498
C -0.380 0.049 -0.147
C 0.371 -0.502 1.061
C 1.832 -0.148 1.011
C 2.433 0.363 -0.064
C 1.725 0.595 -1.366
C 0.410 -0.171 -1.430
H -3.804 -0.402 1.107
H -2.719 1.012 1.073
H -2.278 -0.453 2.021
H -0.590 1.117 -0.027
H 0.254 -1.590 1.102
H -0.055 -0.112 1.987
H 2.403 -0.314 1.916
H 3.483 0.621 -0.006
H 2.370 0.295 -2.194
H 1.540 1.666 -1.499
H -0.186 0.140 -2.287
H 0.615 -1.240 -1.537

Bonds of each atom but hydrogen, with their lengths:
C1: S2 1.798, H10 1.086, H11 1.088, H12 1.088
S2: C1 1.798, O3 1.484, C4 1.814
O3: S2 1.484
C4: S2 1.814, C5 1.525, C9 1.523, H13 1.095
C5: C4 1.525, C6 1.504, H14 1.095, H15 1.091
C6: C5 1.504, C7 1.333, H16 1.083
C7: C6 1.333, C8 1.500, H17 1.083
C8: C7 1.500, C9 1.523, H18 1.092, H19 1.095
C9: C4 1.523, C8 1.523, H20 1.089, H21 1.094

Double bonds: S2=O3, C6=C7

SMILES: C[S@@](=O)[C@H]1CC=CCC1

---

23
C8H11NO3
N 3.519 -0.374 -1.416
C 2.591 0.294 -1.247
C 1.381 1.082 -1.021
C 0.138 0.225 -1.219
C -1.143 1.010 -1.021
O -1.343 2.170 -1.230
O -2.108 0.166 -0.578
C -1.580 -1.172 -0.487
C -0.067 -1.015 -0.342
C 0.381 -0.918 1.121
C -0.397 0.029 2.014
O -0.135 1.363 1.599
H 1.356 1.918 -1.719
H 1.399 1.493 -0.015
H 0.114 -0.109 -2.263
H -1.846 -1.710 -1.398
H -2.057 -1.653 0.363
H 0.442 -1.870 -0.785
H 0.295 -1.917 1.554
H 1.440 -0.657 1.167
H -1.468 -0.181 1.959
H -0.078 -0.115 3.049
H -0.832 1.939 1.916

Bonds of each atom but hydrogen, with their lengths:
N1: C2 1.156
C2: N1 1.156, C3 1.462
C3: C2 1.462, C4 1.523, H13 1.089, H14 1.087
C4: C3 1.523, C5 1.515, C9 1.533, H15 1.096
C5: C4 1.515, O6 1.196, O7 1.356
O6: C5 1.196
O7: C5 1.356, C8 1.441
C8: O7 1.441, C9 1.528, H16 1.091, H17 1.087
C9: C4 1.533, C8 1.528, C10 1.533, H18 1.089
C10: C9 1.533, C11 1.516, H19 1.092, H20 1.092
C11: C10 1.516, O12 1.421, H21 1.093, H22 1.093
O12: C11 1.421, H23 0.958

Double bond: C5=O6
Triple bond: N1#C2

SMILES: N#CC[C@@H]1C(=O)OC[C@@H]1CCO

---

17
C6H7NO3
O -1.785 -1.167 -2.271
C -0.909 -0.841 -1.582
C 0.080 -0.484 -0.785
C 1.179 0.358 -1.313
N 1.068 1.792 -0.820
O 2.078 2.297 -0.358
O -0.012 2.344 -0.939
C 0.040 -0.865 0.653
C -1.275 -1.055 1.354
C -0.431 0.143 1.673
H 1.170 0.439 -2.398
H 2.156 0.030 -0.973
H 0.844 -1.518 0.970
H -2.178 -0.891 0.783
H -1.336 -1.846 2.083
H -0.766 1.099 1.300
H 0.080 0.166 2.623

Bonds of each atom but hydrogen, with their lengths:
O1: C2 1.161
C2: O1 1.161, C3 1.319
C3: C2 1.319, C4 1.482, C8 1.488
C4: C3 1.482, N5 1.520, H11 1.088, H12 1.085
N5: C4 1.520, O6 1.220, O7 1.219
O6: N5 1.220
O7: N5 1.219
C8: C3 1.488, C9 1.502, C10 1.509, H13 1.083
C9: C8 1.502, C10 1.500, H14 1.081, H15 1.077
C10: C8 1.509, C9 1.500, H16 1.079, H17 1.079

Double bonds: O1=C2, C2=C3, N5=O6

SMILES: O=C=C(C[N+](=O)[O-])C1CC1

---

13
C4H4F3NO
O -0.006 0.163 1.636
C -0.420 -0.050 0.524
C 0.379 -0.737 -0.553
C 1.851 -0.743 -0.243
F 2.493 -1.525 -1.150
F 2.347 0.514 -0.376
N -1.748 0.233 0.123
C -2.172 1.374 0.413
F -3.415 1.707 0.126
H 0.210 -0.259 -1.517
H 0.017 -1.762 -0.633
H 2.091 -1.098 0.755
H -1.625 2.180 0.892

Bonds of each atom but hydrogen, with their lengths:
O1: C2 1.206
C2: O1 1.206, C3 1.507, N7 1.416
C3: C2 1.507, C4 1.504, H10 1.089, H11 1.090
C4: C3 1.504, F5 1.359, F6 1.358, H12 1.086
F5: C4 1.359
F6: C4 1.358
N7: C2 1.416, C8 1.251
C8: N7 1.251, F9 1.318, H13 1.085
F9: C8 1.318

Double bonds: O1=C2, N7=C8

N7=C8 E: C2 and F9 on opposite sides

SMILES: O=C(CC(F)F)/N=C/F